## Isomers, computed (gas phase, 298.15 K, from a machine-learned potential, ±0.9 kJ/mol)

### C7H9BrO

| isomer | enthalpy above the lowest of these (kJ/mol) |
| --- | --- |
| Br/C(=C\[C@H]1CO1)C1CC1 | 0.0 |
| Br/C(=C/[C@H]1CO1)C1CC1 | 6.6 |

### C8H13NO3

| isomer | enthalpy above the lowest of these (kJ/mol) |
| --- | --- |
| O=[N+]([O-])[C@H]1CCC[C@H](C2CC2)O1 | 0.0 |
| O=[N+]([O-])[C@H]1CCC[C@@H](C2CC2)O1 | 11.5 |